## Calculated bond strengths of CS(=O)(=O)c1ccc(C2CC2)s1 (isolated molecules, 298.15 K, machine-learned potential, ±0.02 eV)

bond: radicals formed | bond dissociation enthalpy (eV)
- C-S: methyl radical ([CH3]) + O=[S](=O)c1ccc(C2CC2)s1 | 3.134
- C-S: C[S](=O)=O + [c]1ccc(C2CC2)s1 | 3.752
- C-H: CS(=O)(=O)c1ccc([C]2CC2)s1 + hydrogen atom ([H]) | 4.098
- C-H: [CH2]S(=O)(=O)c1ccc(C2CC2)s1 + hydrogen atom ([H]) | 4.498
- C-H: CS(=O)(=O)c1ccc(C2[CH]C2)s1 + hydrogen atom ([H]) | 4.704
- C-H: CS(=O)(=O)c1c[c]c(C2CC2)s1 + hydrogen atom ([H]) | 5.012
- C-H: CS(=O)(=O)c1[c]cc(C2CC2)s1 + hydrogen atom ([H]) | 5.074
- C-C: CS(=O)(=O)c1cc[c]s1 + [CH]1CC1 | 5.101